## Calculated tautomeric equilibria (isolated molecules, 298.15 K, ±0.6 kcal/mol)

tautomer A: tautomer B, ΔH (A to B) (kcal/mol), ΔG (A to B) (kcal/mol), B at equilibrium (%)
CC(=O)OC1CCCC(F)C1: C=C(O)OC1CCCC(F)C1, 26.2, 27.0, <1
CC(=O)OC1CCCC(OO)C1: C=C(O)OC1CCCC(OO)C1, 26.7, 27.4, <1
CC(=O)OC1CCCC(OS(C)(=O)=O)C1: C=C(O)OC1CCCC(OS(C)(=O)=O)C1, 28.5, 28.8, <1
CC(=O)OC1CCCC(P(C)(C)=O)C1: C=C(O)OC1CCCC(P(C)(C)=O)C1, 26.3, 27.3, <1
CC(=O)OC1CCCC(S(C)(=O)=O)C1: C=C(O)OC1CCCC(S(C)(=O)=O)C1, 27.4, 28.1, <1
CC(=O)OC1CCCC(S)C1: C=C(O)OC1CCCC(S)C1, 26.5, 27.4, <1
CC(=O)OC1CCCC([N+](=O)[O-])C1: CC(=O)OC1CCCC(=[N+]([O-])O)C1, 11.8, 12.1, <1
CC(=O)OC1CCCC([N+](=O)[O-])C1: C=C(O)OC1CCCC(=[N+]([O-])O)C1, 36.7, 38.6, <1
CC(=O)OC1CCCC([N+](=O)[O-])C1: C=C(O)OC1CCCC([N+](=O)[O-])C1, 26.7, 27.9, <1
CC(=O)OC1CCCC(c2ccccc2)C1: C=C(O)OC1CCCC(c2ccccc2)C1, 26.4, 27.2, <1
CC(C)(C)C1CCCC(C(N)=O)C1: CC(C)(C)C1CCCC(=C(N)O)C1, 24.2, 24.8, <1
CC(C)(C)C1CCCC(C(N)=O)C1: CC(C)(C)C1CCCC(C(=N)O)C1, 11.5, 12.4, <1
CC(C)(C)C1CCCC(C=O)C1: CC(C)(C)C1CCCC(=CO)C1, 7.8, 7.9, <1
CC(C)(C)C1CCCC([N+](=O)[O-])C1: CC(C)(C)C1CCCC(=[N+]([O-])O)C1, 12.0, 11.8, <1
CC(C)C1CCCC(C(=O)O)C1: CC(C)C1CCCC(=C(O)O)C1, 25.7, 24.8, <1